## Electron affinities of radicals, calculated (isolated molecules, 298.15 K, ±0.4 kcal/mol)

radical: anion, electron affinity (kcal/mol)
C=C[CH]S(C)=O: C=C[CH-]S(C)=O, 36.3
[CH2]S(=O)CC=C: C=CCS([CH2-])=O, 42.5